## Acidities, computed (isolated molecules, 298.15 K, ±0.5 kcal/mol)

### O=[N+]([O-])C1C=CCCC1

{"ion_formed": "O=[N+]([O-])[C-]1C=CCCC1", "atom": "C", "deprotonation_enthalpy_kcal_per_mol": 344.5}

### O=[N+]([O-])C1CCC=CC1C1CC1

{"ion_formed": "O=[N+]([O-])[C-]1CCC=CC1C1CC1", "atom": "C", "deprotonation_enthalpy_kcal_per_mol": 355.4}

### OB(O)C1C=CCCC1c1ccccc1

{"ion_formed": "[O-]B(O)C1C=CCCC1c1ccccc1", "atom": "O", "deprotonation_enthalpy_kcal_per_mol": 351.0}

### OC1C=CCCC1

{"ion_formed": "[O-]C1C=CCCC1", "atom": "O", "deprotonation_enthalpy_kcal_per_mol": 374.2}

### OC1C=CCCC1Oc1ccccc1

{"ion_formed": "[O-]C1C=CCCC1Oc1ccccc1", "atom": "O", "deprotonation_enthalpy_kcal_per_mol": 364.5}

### OC1CCC=CC1C(F)(F)F

{"ion_formed": "[O-]C1CCC=CC1C(F)(F)F", "atom": "O", "deprotonation_enthalpy_kcal_per_mol": 363.9}

### OCC1C=CCCC1C1CCC1

{"ion_formed": "[O-]CC1C=CCCC1C1CCC1", "atom": "O", "deprotonation_enthalpy_kcal_per_mol": 371.6}

### OCC1C=CCCC1CF

{"ion_formed": "[O-]CC1C=CCCC1CF", "atom": "O", "deprotonation_enthalpy_kcal_per_mol": 367.7}

### OCC1CC=CCC1

{"ion_formed": "[O-]CC1CC=CCC1", "atom": "O", "deprotonation_enthalpy_kcal_per_mol": 373.3}

### OCC1CCC=CC1F

{"ion_formed": "[O-]CC1CCC=CC1F", "atom": "O", "deprotonation_enthalpy_kcal_per_mol": 370.4}

### OCCC1CC=CCC1

{"ion_formed": "[O-]CCC1CC=CCC1", "atom": "O", "deprotonation_enthalpy_kcal_per_mol": 374.0}